**Computed vibrations (isolated molecules, harmonic)**

Fc1nncc2c1[C@@H](CCCc1ccns1)CCC2, C14H16FN3S:

Vibrational wavenumbers, cm⁻¹: 24, 28, 39, 57, 81, 115, 136, 183, 212, 228, 264, 266, 297, 334, 357, 393, 440, 444, 494, 506, 533, 554, 578, 589, 604, 629, 631, 678, 719, 768, 777, 780, 824, 834, 848, 856, 881, 891, 905, 925, 937, 953, 996, 1006, 1031, 1047, 1060, 1090, 1101, 1119, 1128, 1147, 1186, 1194, 1208, 1219, 1231, 1246, 1268, 1273, 1291, 1309, 1331, 1336, 1364, 1368, 1378, 1382, 1391, 1394, 1405, 1409, 1457, 1462, 1477, 1490, 1496, 1499, 1503, 1511, 1562, 1611, 1622, 3027, 3028, 3031, 3042, 3053, 3057, 3060, 3079, 3080, 3087, 3092, 3102, 3109, 3176, 3200, 3222
Zero-point energy: 745.5 kJ/mol
Entropy at 298.15 K (vibrations below 60 cm^-1 counted as 60): 540.1 J/(mol K)
Rotational constants (GHz): 0.729, 0.198, 0.173

Fc1nnccc1Cc1csnc1Br, C8H5BrFN3S:

Vibrational wavenumbers, cm⁻¹: 19, 50, 60, 130, 152, 184, 253, 272, 302, 331, 398, 430, 469, 504, 559, 568, 610, 630, 701, 746, 772, 798, 826, 828, 865, 882, 905, 942, 988, 1051, 1066, 1120, 1173, 1200, 1220, 1240, 1309, 1342, 1385, 1398, 1417, 1466, 1485, 1557, 1607, 1639, 3070, 3123, 3196, 3210, 3244
Zero-point energy: 321.2 kJ/mol
Entropy at 298.15 K (vibrations below 60 cm^-1 counted as 60): 462.5 J/(mol K)
Rotational constants (GHz): 0.651, 0.358, 0.254

Fc1nnn([C@@H](C#Cc2ccns2)C(F)(F)F)n1, C8H3F4N5S:

Vibrational wavenumbers, cm⁻¹: 8, 26, 36, 42, 65, 69, 114, 131, 218, 249, 278, 304, 325, 363, 401, 449, 471, 495, 538, 542, 548, 604, 605, 690, 711, 722, 743, 752, 783, 835, 844, 859, 901, 928, 1006, 1033, 1067, 1105, 1172, 1207, 1225, 1246, 1254, 1264, 1304, 1330, 1372, 1391, 1418, 1447, 1461, 1551, 1606, 2315, 3100, 3214, 3245
Zero-point energy: 310.9 kJ/mol
Entropy at 298.15 K (vibrations below 60 cm^-1 counted as 60): 532.2 J/(mol K)
Rotational constants (GHz): 0.582, 0.193, 0.161

Fc1nnnc2onnc12, C3FN5O:

Vibrational wavenumbers, cm⁻¹: 165, 216, 287, 290, 460, 522, 574, 586, 628, 663, 678, 704, 815, 912, 971, 1040, 1150, 1162, 1300, 1378, 1441, 1478, 1607, 1656
Zero-point energy: 123.7 kJ/mol
Entropy at 298.15 K (vibrations below 60 cm^-1 counted as 60): 341.2 J/(mol K)
Rotational constants (GHz): 2.425, 1.552, 0.946